Distorted molecules, calculated positions (Å), relaxed positions (Å), forces (eV/Å, ±0.009) and work on the way back, half of force times distance (eV). Atoms in the order of the SMILES, hydrogens last

# C=C[C@H](N/C=C\[N+](=O)[O-])c1ccc([N+](=O)[O-])cc1

{"atoms": ["C", "C", "C", "N", "C", "C", "N", "O", "O", "C", "C", "C", "C", "N", "O", "O", "C", "C", "H", "H", "H", "H", "H", "H", "H", "H", "H", "H", "H"],
 "positions": [[-2.566, 1.77, -0.518], [-1.349, 1.914, 0.002], [-0.132, 1.131, -0.425], [-0.413, 0.174, -1.475], [-0.355, 0.496, -2.774], [-0.771, -0.234, -3.84], [-1.41, -1.487, -3.705], [-1.602, -1.94, -2.562], [-1.75, -2.071, -4.726], [0.509, 0.412, 0.745], [-0.277, -0.304, 1.649], [0.31, -1.005, 2.692], [1.689, -0.965, 2.822], [2.318, -1.696, 3.931], [1.588, -2.341, 4.668], [3.531, -1.61, 4.047], [2.497, -0.259, 1.946], [1.894, 0.426, 0.901], [-2.765, 1.059, -1.307], [-3.392, 2.367, -0.162], [-1.175, 2.633, 0.795], [0.605, 1.834, -0.823], [-0.822, -0.593, -1.284], [0.097, 1.455, -2.993], [-0.648, 0.09, -4.856], [-1.352, -0.307, 1.538], [-0.277, -1.569, 3.4], [3.566, -0.256, 2.088], [2.507, 0.976, 0.199]],
 "relaxed_positions": [[-2.566, 1.77, -0.518], [-1.349, 1.914, 0.002], [-0.132, 1.131, -0.425], [-0.413, 0.174, -1.475], [-0.355, 0.496, -2.774], [-0.771, -0.234, -3.84], [-1.41, -1.487, -3.705], [-1.602, -1.94, -2.562], [-1.75, -2.071, -4.726], [0.509, 0.412, 0.745], [-0.277, -0.304, 1.649], [0.31, -1.005, 2.692], [1.689, -0.965, 2.822], [2.318, -1.696, 3.931], [1.588, -2.341, 4.668], [3.531, -1.61, 4.047], [2.497, -0.259, 1.946], [1.894, 0.426, 0.901], [-2.765, 1.059, -1.307], [-3.392, 2.367, -0.162], [-1.175, 2.633, 0.795], [0.605, 1.834, -0.823], [-0.878, -0.698, -1.259], [0.097, 1.455, -2.993], [-0.648, 0.09, -4.856], [-1.352, -0.307, 1.538], [-0.277, -1.569, 3.4], [3.566, -0.256, 2.088], [2.507, 0.976, 0.199]],
 "forces": [[0.028, 0.004, 0.015], [-0.028, 0.008, 0.001], [0.015, 0.029, -0.016], [3.53, 6.689, -1.787], [0.043, 0.077, -0.159], [0.03, 0.09, 0.023], [-0.055, -0.163, 0.117], [0.056, 0.124, -0.078], [0.005, 0.03, -0.039], [-0.002, -0.029, 0.027], [0.013, 0.025, -0.026], [0.03, -0.002, 0.004], [-0.01, 0.0, -0.007], [0.008, -0.004, 0.028], [0.003, 0.012, -0.013], [-0.009, -0.005, -0.009], [0.032, -0.016, 0.019], [-0.017, 0.027, -0.034], [-0.008, -0.01, -0.005], [0.0, 0.002, -0.002], [0.001, -0.001, -0.008], [-0.005, -0.011, 0.006], [-3.612, -6.857, 1.918], [-0.002, -0.002, -0.015], [0.0, 0.006, 0.015], [-0.017, -0.003, 0.0], [-0.014, -0.011, 0.012], [-0.017, -0.001, -0.001], [-0.001, -0.007, 0.012]],
 "work": [[0.0], [0.0], [0.0], [0.0], [0.0], [0.0], [0.0], [0.0], [0.0], [0.0], [0.0], [0.0], [0.0], [0.0], [0.0], [0.0], [0.0], [0.0], [0.0], [0.0], [0.0], [0.0], [0.485], [0.0], [0.0], [0.0], [0.0], [0.0], [0.0]]}

Sum of the work: 0.485 eV. Energy above the relaxed shape: 0.426 eV

# C=CC[C@H](C=O)/C=C/F

{"atoms": ["C", "C", "C", "C", "C", "O", "C", "C", "F", "H", "H", "H", "H", "H", "H", "H", "H", "H"],
 "positions": [[-1.203, 1.412, -2.13], [-0.09, 1.065, -1.539], [0.24, 1.091, -0.071], [-0.101, -0.19, 0.699], [0.025, 0.009, 2.274], [0.021, 1.208, 2.578], [1.053, -0.976, 0.43], [0.468, -2.264, -0.002], [1.77, -3.137, -0.202], [-1.306, 1.222, -3.428], [-1.885, 2.017, -1.653], [0.758, 0.373, -1.826], [1.042, 1.691, 0.297], [-0.807, 1.882, 0.246], [-0.938, -0.589, 0.667], [-0.264, -0.769, 2.885], [1.846, -1.135, 0.675], [-0.138, -2.773, -0.152]],
 "relaxed_positions": [[-1.131, 1.45, -2.21], [-0.15, 0.931, -1.472], [-0.007, 1.148, 0.001], [-0.129, -0.156, 0.791], [-0.131, 0.094, 2.286], [0.035, 1.174, 2.797], [0.971, -1.131, 0.482], [0.732, -2.355, 0.035], [1.725, -3.213, -0.232], [-1.195, 1.263, -3.271], [-1.89, 2.082, -1.769], [0.593, 0.302, -1.949], [0.963, 1.596, 0.228], [-0.764, 1.849, 0.353], [-1.087, -0.639, 0.561], [-0.285, -0.809, 2.904], [1.996, -0.815, 0.635], [-0.245, -2.771, -0.166]],
 "forces": [[0.954, -1.072, -5.815], [3.904, -3.227, 1.614], [-8.085, 4.256, 1.526], [9.922, 6.549, 3.386], [-1.663, 6.268, -3.677], [0.79, -2.186, 1.488], [-20.252, -7.025, -7.621], [25.83, 15.836, 5.038], [-2.982, 0.89, 0.267], [0.115, 0.568, 4.287], [-1.636, 1.083, 0.842], [-1.303, 0.867, -1.841], [0.882, -0.226, -0.001], [2.873, -1.653, -0.112], [-7.677, -3.728, -1.684], [0.018, -2.028, 1.785], [16.418, -1.533, 4.957], [-18.104, -13.642, -4.438]],
 "work": [[0.247], [0.153], [1.175], [0.128], [0.374], [0.206], [1.177], [2.782], [0.029], [0.355], [-0.01], [0.19], [-0.024], [0.083], [0.754], [0.057], [0.887], [0.986]]}

Sum of the work: 9.549 eV. Energy above the relaxed shape: 10.361 eV

# CC(=[N+]=[N-])C(C)(C)C

{"atoms": ["C", "C", "N", "N", "C", "C", "C", "C", "H", "H", "H", "H", "H", "H", "H", "H", "H", "H", "H", "H"],
 "positions": [[0.382, -0.015, -2.166], [-0.007, 0.639, -0.871], [-0.291, 1.9, -0.899], [-0.547, 3.018, -0.918], [-0.06, -0.097, 0.456], [-0.678, 0.784, 1.538], [1.358, -0.493, 0.88], [-0.908, -1.362, 0.293], [0.503, 0.732, -2.947], [-0.37, -0.732, -2.498], [1.328, -0.549, -2.065], [-0.717, 0.232, 2.477], [-1.693, 1.08, 1.273], [0.028, 1.868, 1.733], [1.331, -1.056, 1.815], [1.837, -1.12, 0.128], [1.975, 0.393, 1.03], [-1.924, -1.111, -0.011], [-0.482, -2.031, -0.454], [-0.953, -1.903, 1.239]],
 "relaxed_positions": [[0.382, -0.015, -2.166], [-0.007, 0.639, -0.871], [-0.291, 1.9, -0.899], [-0.547, 3.018, -0.918], [-0.06, -0.097, 0.456], [-0.678, 0.784, 1.538], [1.358, -0.493, 0.88], [-0.908, -1.362, 0.293], [0.503, 0.732, -2.947], [-0.37, -0.732, -2.498], [1.328, -0.549, -2.065], [-0.717, 0.232, 2.477], [-1.693, 1.08, 1.273], [-0.09, 1.687, 1.701], [1.331, -1.056, 1.815], [1.837, -1.12, 0.128], [1.975, 0.393, 1.03], [-1.924, -1.111, -0.011], [-0.482, -2.031, -0.454], [-0.953, -1.903, 1.239]],
 "forces": [[-0.018, 0.03, 0.025], [-0.009, -0.015, -0.037], [-0.019, 0.082, -0.012], [0.019, -0.067, -0.009], [0.177, 0.202, 0.025], [1.829, 2.71, 0.448], [0.024, 0.0, -0.022], [-0.05, 0.034, 0.067], [-0.001, -0.015, 0.009], [-0.001, -0.003, -0.005], [0.018, -0.005, -0.005], [0.117, 0.161, 0.05], [0.086, 0.181, 0.017], [-2.141, -3.267, -0.557], [-0.004, -0.007, 0.012], [-0.009, -0.006, 0.004], [-0.019, -0.01, -0.001], [-0.009, -0.005, -0.004], [0.009, 0.015, -0.001], [-0.001, -0.014, -0.001]],
 "work": [[0.0], [0.0], [0.0], [0.0], [0.0], [0.0], [0.0], [0.0], [0.0], [0.0], [0.0], [0.0], [0.0], [0.431], [0.0], [0.0], [0.0], [0.0], [0.0], [0.0]]}

Sum of the work: 0.431 eV. Energy above the relaxed shape: 0.528 eV